## Conformers, computed (isolated molecules, atoms numbered as in the SMILES, hydrogens last, ±0.4 kJ/mol)

### O=C[C@@H](Cc1ccc(F)cc1)c1ccco1

| conformer | shape | relative energy (kJ/mol) |
| --- | --- | --- |
| 1 | O1-C2-C3-C4 5°; C2-C3-C4-C5 -174°; C3-C4-C5-C6 91°; C2-C3-C12-C13 119° | 0.00 |
| 2 | O1-C2-C3-C4 13°; C2-C3-C4-C5 76°; C3-C4-C5-C6 87°; C2-C3-C12-C13 -27° | 2.40 |
| 3 | O1-C2-C3-C4 -3°; C2-C3-C4-C5 -178°; C3-C4-C5-C6 -88°; C2-C3-C12-C13 -49° | 2.89 |
| 4 | O1-C2-C3-C4 -18°; C2-C3-C4-C5 -73°; C3-C4-C5-C6 96°; C2-C3-C12-C13 -34° | 3.86 |

### O=C[C@@H](Cc1ccccc1)Oc1ccccc1

| conformer | shape | relative energy (kJ/mol) |
| --- | --- | --- |
| 1 | O1-C2-C3-C4 80°; C2-C3-C4-C5 -175°; C3-C4-C5-C6 88°; C2-C3-O11-C12 72°; C3-O11-C12-C13 -1° | 0.00 |
| 2 | O1-C2-C3-C4 78°; C2-C3-C4-C5 -175°; C3-C4-C5-C6 90°; C2-C3-O11-C12 74°; C3-O11-C12-C13 175° | 0.03 |
| 3 | O1-C2-C3-C4 76°; C2-C3-C4-C5 56°; C3-C4-C5-C6 -94°; C2-C3-O11-C12 69°; C3-O11-C12-C13 -179° | 0.07 |
| 4 | O1-C2-C3-C4 51°; C2-C3-C4-C5 62°; C3-C4-C5-C6 83°; C2-C3-O11-C12 164°; C3-O11-C12-C13 172° | 1.13 |